Relaxed molecules, calculated positions (Å). Atoms in no particular order

atom x y z
H1 -1.684 -1.693 0.753
H2 1.245 1.797 0.000
H3 2.260 0.628 0.868
C4 0.962 -0.666 -1.041
H5 -1.107 1.024 -0.662
C6 1.235 0.956 0.708
H7 -2.941 -0.641 -0.101
H8 0.963 0.100 -1.832
O9 -1.652 0.369 1.260
C10 -1.976 -0.719 0.382
H11 0.824 1.296 1.654
H12 1.985 -1.008 -0.898
H13 0.358 -1.508 -1.376
C14 -0.916 0.228 0.064
N15 0.444 -0.165 0.221

Bonds of each atom but hydrogen, with their lengths:
C4: H8 1.101, H12 1.088, H13 1.089, N15 1.453
C6: H2 1.099, H3 1.088, H11 1.086, N15 1.456
O9: C10 1.435, C14 1.411
C10: H1 1.082, H7 1.082, O9 1.435, C14 1.457
C14: H5 1.094, O9 1.411, C10 1.457, N15 1.424
N15: C4 1.453, C6 1.456, C14 1.424

SMILES: CN(C)[C@H]1CO1

Atoms in the order of the SMILES: C4, N15, C6, C14, C10, O9


atom x y z
O1 0.886 -2.515 0.406
H2 -2.591 2.192 -0.326
C3 -0.782 1.445 -1.238
H4 -0.489 3.339 -2.242
H5 -0.912 -0.221 0.095
H6 0.614 -4.285 1.452
C7 -2.295 1.609 -1.201
H8 -0.875 -3.499 0.880
H9 0.215 -4.293 -0.280
C10 -0.111 2.808 -1.369
H11 -0.521 0.846 -2.117
H12 2.708 -0.695 1.066
C13 -0.311 0.687 0.004
H14 1.783 1.197 -0.150
Cl15 1.617 0.626 2.651
H16 -0.520 1.296 0.889
H17 1.332 -2.186 2.399
H18 -2.658 2.132 -2.087
H19 0.970 2.729 -1.473
C20 0.872 -1.683 1.542
H21 -2.798 0.643 -1.146
C22 1.660 -0.434 1.198
C23 1.162 0.310 -0.029
C24 0.171 -3.709 0.635
H25 1.349 -0.341 -0.886
H26 -0.321 3.419 -0.489
H27 -0.154 -1.418 1.817

Bonds of each atom but hydrogen, with their lengths:
O1: C20 1.408, C24 1.410
C3: C7 1.522, C10 1.525, H11 1.095, C13 1.529
C7: H2 1.092, C3 1.522, H18 1.091, H21 1.090
C10: C3 1.525, H4 1.089, H19 1.089, H26 1.092
C13: C3 1.529, H5 1.093, H16 1.094, C23 1.521
Cl15: C22 1.799
C20: O1 1.408, H17 1.095, C22 1.516, H27 1.095
C22: H12 1.088, Cl15 1.799, C20 1.516, C23 1.519
C23: C13 1.521, H14 1.090, C22 1.519, H25 1.092
C24: O1 1.410, H6 1.093, H8 1.095, H9 1.086

SMILES: COC[C@H](Cl)CCC(C)C

Atoms in the order of the SMILES: C24, O1, C20, C22, Cl15, C23, C13, C3, C10, C7


atom x y z
H1 2.272 1.141 2.717
H2 2.983 -0.899 4.233
H3 1.469 -2.994 3.765
H4 -2.176 -0.491 -4.249
C5 0.027 0.810 0.935
C6 -0.326 0.145 -3.335
H7 -0.791 1.038 -2.908
H8 0.690 1.666 0.757
C9 1.791 0.174 2.701
H10 -1.980 0.564 1.810
H11 1.630 -0.823 -2.909
C12 1.395 -2.025 3.301
C13 -1.422 -0.889 -3.573
H14 1.589 -0.717 -0.538
H15 -0.776 3.369 1.470
O16 -2.109 -1.212 -2.375
C17 0.769 -0.364 -2.443
H18 -2.430 2.943 2.176
C19 2.170 -0.924 3.522
C20 0.749 -0.331 -1.102
H21 -1.468 -1.577 -1.757
C22 0.740 -0.117 1.879
N23 -0.305 0.112 -0.306
C24 -1.501 2.612 1.738
H25 0.094 0.436 -4.300
C26 -1.251 1.320 1.540
S27 0.210 -1.739 2.097
H28 -0.995 -1.787 -4.029
H29 -1.051 0.559 -0.818

Bonds of each atom but hydrogen, with their lengths:
C5: H8 1.097, C22 1.503, N23 1.462, C26 1.503
C6: H7 1.094, C13 1.525, C17 1.501, H25 1.092
C9: H1 1.080, C19 1.422, C22 1.366
C12: H3 1.077, C19 1.364, S27 1.713
C13: H4 1.088, C6 1.525, O16 1.418, H28 1.094
O16: C13 1.418, H21 0.962
C17: C6 1.501, H11 1.081, C20 1.342
C19: H2 1.080, C9 1.422, C12 1.364
C20: H14 1.083, C17 1.342, N23 1.393
C22: C5 1.503, C9 1.366, S27 1.720
N23: C5 1.462, C20 1.393, H29 1.009
C24: H15 1.082, H18 1.079, C26 1.331
C26: C5 1.503, H10 1.084, C24 1.331
S27: C12 1.713, C22 1.720

Double bonds: C17=C20, C24=C26
Aromatic bonds: C9:C19, C9:C22, C12:C19, C12:S27, C22:S27

SMILES: C=C[C@H](N/C=C\CCO)c1cccs1

Atoms in the order of the SMILES: C24, C26, C5, N23, C20, C17, C6, C13, O16, C22, C9, C19, C12, S27